Relaxed molecules, computed positions (Å). Atoms in no particular order

atom x y z
C1 1.907 -0.723 -0.717
H2 -1.296 2.887 1.293
C3 0.906 -2.437 -1.650
C4 -2.472 -0.439 -0.269
H5 -3.487 2.761 0.165
C6 0.554 0.913 1.619
H7 -0.606 -1.247 0.420
H8 2.865 -1.820 0.896
C9 2.190 0.730 -0.603
C10 -3.287 0.685 -0.343
H11 1.611 -3.962 -0.275
C12 -1.625 1.953 0.855
C13 -2.860 1.883 0.219
H14 0.888 -0.085 1.895
C15 -0.806 0.825 0.950
H16 0.489 1.542 2.505
H17 3.228 0.868 -0.266
H18 0.289 -2.881 -2.409
B19 1.368 1.560 0.452
O20 1.097 -1.093 -1.749
H21 -2.796 -1.375 -0.703
H22 2.152 1.189 -1.592
H23 1.365 2.750 0.334
C24 -1.237 -0.368 0.366
C25 1.578 -2.933 -0.584
C26 2.234 -1.814 0.025
H27 -4.249 0.628 -0.834

Bonds of each atom but hydrogen, with their lengths:
C1: C9 1.485, O20 1.363, C26 1.359
C3: H18 1.074, O20 1.361, C25 1.354
C4: C10 1.390, H21 1.081, C24 1.391
C6: H14 1.088, C15 1.518, H16 1.089, B19 1.563
C9: C1 1.485, H17 1.100, B19 1.574, H22 1.091
C10: C4 1.390, C13 1.390, H27 1.082
C12: H2 1.083, C13 1.391, C15 1.397
C13: H5 1.080, C10 1.390, C12 1.391
C15: C6 1.518, C12 1.397, C24 1.396
B19: C6 1.563, C9 1.574, H23 1.196
O20: C1 1.363, C3 1.361
C24: C4 1.391, H7 1.083, C15 1.396
C25: C3 1.354, H11 1.075, C26 1.433
C26: C1 1.359, H8 1.076, C25 1.433

Aromatic bonds: C1:O20, C1:C26, C3:O20, C3:C25, C4:C10, C4:C24, C10:C13, C12:C13, C12:C15, C15:C24, C25:C26

SMILES: B(Cc1ccccc1)Cc1ccco1

Atoms in the order of the SMILES: B19, C6, C15, C24, C4, C10, C13, C12, C9, C1, C26, C25, C3, O20


atom x y z
H1 -2.548 -0.498 0.736
C2 -0.101 -0.468 2.382
C3 -0.441 0.216 1.089
H4 0.515 -0.095 -2.651
H5 0.846 -0.144 2.846
O6 -1.278 -1.265 -1.731
C7 0.393 -0.237 -0.136
H8 1.086 -1.052 0.069
C9 -0.949 -0.738 -0.701
O10 1.608 1.806 -0.381
C11 1.093 0.848 -0.924
N12 -1.619 -0.300 0.401
H13 1.515 1.314 -2.854
N14 1.107 0.618 -2.256
O15 -0.801 -1.307 2.891
H16 -0.427 1.299 1.223

Bonds of each atom but hydrogen, with their lengths:
C2: C3 1.502, H5 1.103, O15 1.205
C3: C2 1.502, C7 1.550, N12 1.459, H16 1.091
O6: C9 1.203
C7: C3 1.550, H8 1.089, C9 1.540, C11 1.513
C9: O6 1.203, C7 1.540, N12 1.362
O10: C11 1.216
C11: C7 1.513, O10 1.216, N14 1.352
N12: H1 1.007, C3 1.459, C9 1.362
N14: H4 1.007, C11 1.352, H13 1.004
O15: C2 1.205

Double bonds: C2=O15, O6=C9, O10=C11

SMILES: NC(=O)[C@@H]1C(=O)N[C@H]1C=O

Atoms in the order of the SMILES: N14, C11, O10, C7, C9, O6, N12, C3, C2, O15


atom x y z
H1 4.022 -2.620 -0.017
H2 -3.025 1.834 -1.566
O3 -4.676 -0.131 0.275
C4 2.061 -1.046 -0.957
C5 0.887 -0.346 -1.210
H6 4.859 -1.085 0.184
O7 -0.782 1.219 -0.482
C8 -3.094 1.566 -0.513
H9 -2.958 2.498 0.035
H10 2.660 -0.012 2.203
H11 2.470 -1.689 -1.725
C12 4.003 -1.673 0.519
H13 0.566 1.243 1.764
C14 2.169 -0.106 1.245
C15 0.374 0.467 -0.217
C16 0.995 0.602 1.009
C17 -1.954 0.645 -0.177
O18 -5.445 1.791 -0.521
H19 0.375 -0.432 -2.157
C20 2.719 -0.935 0.268
H21 4.137 -1.878 1.579
H22 -3.797 -0.534 0.411
O23 -2.054 -0.460 0.300
C24 -4.517 1.082 -0.252

Bonds of each atom but hydrogen, with their lengths:
O3: H22 0.976, C24 1.332
C4: C5 1.390, H11 1.082, C20 1.395
C5: C4 1.390, C15 1.382, H19 1.080
O7: C15 1.404, C17 1.340
C8: H2 1.089, H9 1.090, C17 1.504, C24 1.526
C12: H1 1.088, H6 1.091, C20 1.502, H21 1.088
C14: H10 1.081, C16 1.391, C20 1.394
C15: C5 1.382, O7 1.404, C16 1.381
C16: H13 1.079, C14 1.391, C15 1.381
C17: O7 1.340, C8 1.504, O23 1.208
O18: C24 1.198
C20: C4 1.395, C12 1.502, C14 1.394
O23: C17 1.208
C24: O3 1.332, C8 1.526, O18 1.198

Double bonds: C17=O23, O18=C24
Aromatic bonds: C4:C5, C4:C20, C5:C15, C14:C16, C14:C20, C15:C16

SMILES: Cc1ccc(OC(=O)CC(=O)O)cc1

Atoms in the order of the SMILES: C12, C20, C14, C16, C15, O7, C17, O23, C8, C24, O18, O3, C5, C4


atom x y z
H1 -0.025 3.687 -1.388
H2 -0.980 0.921 1.076
H3 0.949 2.543 1.273
H4 1.952 1.236 0.643
H5 -1.554 -1.435 2.692
H6 -1.608 0.497 -0.513
H7 0.915 -2.667 -2.726
H8 -1.092 3.343 -0.028
H9 -1.804 -3.131 2.230
O10 0.135 -1.421 -1.327
C11 0.204 1.698 -0.566
C12 1.348 2.094 0.360
C13 -0.639 2.915 -0.925
H14 0.199 -3.494 -1.325
H15 1.778 -2.681 -1.167
H16 0.623 1.288 -1.489
C17 -0.690 0.622 0.064
H18 -0.151 -2.511 2.491
O19 1.291 -1.111 0.961
P20 0.049 -1.002 0.193
C21 -1.147 -2.274 2.128
C22 0.803 -2.649 -1.648
H23 1.987 2.833 -0.122
O24 -1.105 -1.957 0.732
H25 -1.440 2.656 -1.618

Bonds of each atom but hydrogen, with their lengths:
O10: P20 1.579, C22 1.434
C11: C12 1.524, C13 1.523, H16 1.093, C17 1.534
C12: H3 1.093, H4 1.087, C11 1.524, H23 1.089
C13: H1 1.090, H8 1.092, C11 1.523, H25 1.090
C17: H2 1.094, H6 1.091, C11 1.534, P20 1.789
O19: P20 1.464
P20: O10 1.579, C17 1.789, O19 1.464, O24 1.592
C21: H5 1.090, H9 1.085, H18 1.086, O24 1.432
C22: H7 1.084, O10 1.434, H14 1.088, H15 1.088
O24: P20 1.592, C21 1.432

Double bond: O19=P20

SMILES: COP(=O)(CC(C)C)OC

Atoms in the order of the SMILES: C22, O10, P20, O19, C17, C11, C13, C12, O24, C21


atom x y z
H1 0.081 0.814 -2.370
O2 -0.072 3.651 0.254
C3 -1.242 1.539 -0.517
H4 -0.362 -2.612 -1.142
B5 -0.131 2.291 0.339
H6 -0.743 -2.935 0.547
O7 0.736 1.647 1.157
H8 -1.488 2.097 -1.424
C9 -1.045 -0.905 -0.026
C10 -0.809 0.145 -0.815
H11 1.665 -1.470 -0.589
H12 -2.153 1.514 0.085
H13 2.163 -1.237 1.706
H14 0.604 4.007 0.836
H15 0.671 0.680 1.165
H16 1.654 -2.987 0.338
H17 -1.706 -0.748 0.815
O18 0.065 -0.002 -1.867
C19 1.168 -2.017 0.212
O20 1.245 -1.266 1.430
C21 -0.303 -2.204 -0.132

Bonds of each atom but hydrogen, with their lengths:
O2: B5 1.364, H14 0.960
C3: B5 1.591, H8 1.093, C10 1.490, H12 1.092
B5: O2 1.364, C3 1.591, O7 1.355
O7: B5 1.355, H15 0.969
C9: C10 1.334, H17 1.081, C21 1.500
C10: C3 1.490, C9 1.334, O18 1.376
O18: H1 0.959, C10 1.376
C19: H11 1.090, H16 1.092, O20 1.433, C21 1.522
O20: H13 0.959, C19 1.433
C21: H4 1.091, H6 1.090, C9 1.500, C19 1.522

Double bond: C9=C10

C9=C10 Z: C21 and O18 on the same side

SMILES: OCC/C=C(\O)CB(O)O

Atoms in the order of the SMILES: O20, C19, C21, C9, C10, O18, C3, B5, O2, O7


atom x y z
C1 1.337 -1.409 -0.671
H2 -1.560 1.573 0.621
C3 -2.797 1.370 2.428
C4 -1.666 1.049 1.564
H5 0.358 1.221 2.232
H6 1.338 1.317 -1.621
H7 0.984 -2.353 -0.255
H8 1.091 -0.235 -3.944
O9 -2.807 0.185 1.626
N10 0.119 -0.572 1.254
C11 1.009 -0.280 0.278
O12 1.034 1.186 -2.529
H13 2.495 -0.242 -2.880
C14 0.755 -1.219 -2.077
O15 1.518 0.832 0.180
H16 0.887 -2.163 -2.611
H17 -2.711 1.197 3.494
H18 -3.504 2.132 2.125
H19 2.426 -1.464 -0.734
H20 -0.618 0.018 3.103
H21 -0.366 -1.451 1.213
C22 -0.409 0.456 2.128
H23 -0.319 -1.028 -2.020
C24 1.405 -0.120 -2.908

Bonds of each atom but hydrogen, with their lengths:
C1: H7 1.090, C11 1.511, C14 1.534, H19 1.092
C3: C4 1.459, O9 1.431, H17 1.083, H18 1.083
C4: H2 1.084, C3 1.459, O9 1.433, C22 1.500
O9: C3 1.431, C4 1.433
N10: C11 1.353, H21 1.005, C22 1.449
C11: C1 1.511, N10 1.353, O15 1.227
O12: H6 0.966, C24 1.410
C14: C1 1.534, H16 1.093, H23 1.092, C24 1.523
O15: C11 1.227
C22: C4 1.500, H5 1.088, N10 1.449, H20 1.089
C24: H8 1.089, O12 1.410, H13 1.097, C14 1.523

Double bond: C11=O15

SMILES: O=C(CCCO)NC[C@@H]1CO1

Atoms in the order of the SMILES: O15, C11, C1, C14, C24, O12, N10, C22, C4, C3, O9


atom x y z
H1 1.304 2.534 0.785
Si2 -0.698 2.758 2.183
H3 -0.969 -0.710 -4.109
O4 0.585 -2.180 0.992
H5 -1.186 2.102 3.408
C6 0.980 2.046 1.706
C7 -0.117 -1.916 -1.226
C8 0.331 -1.282 0.051
H9 0.868 -1.656 1.788
C10 0.464 0.056 0.238
H11 0.659 -2.620 -1.551
O12 1.162 -0.193 2.468
H13 -0.059 -2.208 -3.810
O14 -0.358 -0.939 -2.199
C15 -0.805 -1.519 -3.404
H16 -0.557 4.208 2.416
H17 1.689 2.265 2.503
H18 -1.742 -2.064 -3.254
H19 0.237 0.723 -0.577
C20 0.898 0.564 1.520
H21 -1.661 2.534 1.089
H22 -1.021 -2.501 -1.016

Bonds of each atom but hydrogen, with their lengths:
Si2: H5 1.473, C6 1.884, H16 1.475, H21 1.475
O4: C8 1.325, H9 0.994
C6: H1 1.091, Si2 1.884, H17 1.089, C20 1.496
C7: C8 1.494, H11 1.097, O14 1.400, H22 1.097
C8: O4 1.325, C7 1.494, C10 1.358
C10: C8 1.358, H19 1.077, C20 1.446
O12: C20 1.242
O14: C7 1.400, C15 1.410
C15: H3 1.086, H13 1.094, O14 1.410, H18 1.094
C20: C6 1.496, C10 1.446, O12 1.242

Double bonds: C8=C10, O12=C20

C8=C10 Z: O4 and C20 on the same side

SMILES: COC/C(O)=C/C(=O)C[SiH3]

Atoms in the order of the SMILES: C15, O14, C7, C8, O4, C10, C20, O12, C6, Si2


atom x y z
H1 -0.293 3.261 -0.918
O2 0.660 -1.553 4.170
H3 2.159 -0.422 3.646
H4 -1.320 -1.460 -1.906
H5 0.943 -2.818 0.861
C6 -0.571 1.305 -0.076
H7 -2.032 0.592 -4.619
H8 0.898 -3.776 2.367
C9 -0.876 -0.022 -0.380
C10 -1.196 0.053 -4.173
O11 2.371 -0.097 2.749
H12 -0.777 2.728 1.557
H13 -1.408 -1.012 -4.236
H14 0.476 1.594 3.223
H15 1.350 -0.318 0.998
C16 -0.342 1.768 1.301
C17 -0.981 0.480 -2.749
H18 -1.007 -0.738 0.421
S19 0.214 -1.557 2.744
C20 -0.700 1.814 -2.442
H21 -0.314 0.260 -4.777
C22 -0.508 2.221 -1.132
H23 2.237 -2.619 2.094
C24 -1.074 -0.427 -1.697
H25 -0.635 2.540 -3.242
C26 0.380 1.146 2.242
C27 1.164 -0.112 2.052
C28 1.183 -2.826 1.923

Bonds of each atom but hydrogen, with their lengths:
O2: S19 1.494
C6: C9 1.395, C16 1.471, C22 1.399
C9: C6 1.395, H18 1.082, C24 1.392
C10: H7 1.090, H13 1.088, C17 1.502, H21 1.089
O11: H3 0.977, C27 1.394
C16: C6 1.471, H12 1.085, C26 1.339
C17: C10 1.502, C20 1.397, C24 1.392
S19: O2 1.494, C27 1.863, C28 1.795
C20: C17 1.397, C22 1.385, H25 1.082
C22: H1 1.083, C6 1.399, C20 1.385
C24: H4 1.082, C9 1.392, C17 1.392
C26: H14 1.083, C16 1.339, C27 1.494
C27: O11 1.394, H15 1.090, S19 1.863, C26 1.494
C28: H5 1.089, H8 1.087, S19 1.795, H23 1.088

Double bonds: O2=S19, C16=C26
Aromatic bonds: C6:C9, C6:C22, C9:C24, C17:C20, C17:C24, C20:C22

C27 [C@@H]: H15, O11, S19 clockwise seen from C26
C16=C26 Z: C6 and C27 on the same side

SMILES: Cc1ccc(/C=C\[C@@H](O)[S@@](C)=O)cc1

Atoms in the order of the SMILES: C10, C17, C24, C9, C6, C16, C26, C27, O11, S19, C28, O2, C22, C20